Computed conformers of SC1C=CNC=C1 (gas phase, atoms numbered as in the SMILES, hydrogens last, from a machine-learned potential, ±0.4 kJ/mol):

conformer,shape,energy above the lowest (kJ/mol)
1,H8-S1-C2-C3 62°,0.0
2,H8-S1-C2-C3 -78°,6.5